Computed deprotonation enthalpies of COCc1cc(C(N)=O)n[nH]1 (gas phase, 298.15 K, ±2 kJ/mol)

| ion formed | atom | deprotonation enthalpy (kJ/mol) |
| --- | --- | --- |
| COCc1cc(C(N)=O)n[n-]1 | N | 1416 |
| COCc1cc(C([NH-])=O)n[nH]1 | N | 1517 |